# Computed conformers (gas phase, atoms numbered as in the SMILES, hydrogens last, from a machine-learned potential, ±0.4 kJ/mol)

## CC[C@]12CC[C@]1([C@H](O)c1cnns1)CC[C@H]2Br

| conformer | shape | ΔE (kJ/mol) |
| --- | --- | --- |
| 1 | C1-C2-C3-C4 -73°; C5-C6-C7-O8 48°; C6-C7-O8-H28 81°; C6-C7-C9-C10 -18° | 0.00 |
| 2 | C1-C2-C3-C4 -73°; C5-C6-C7-O8 49°; C6-C7-O8-H28 81°; C6-C7-C9-C10 138° | 0.72 |
| 3 | C1-C2-C3-C4 -73°; C5-C6-C7-O8 37°; C6-C7-O8-H28 171°; C6-C7-C9-C10 -123° | 9.21 |
| 4 | C1-C2-C3-C4 47°; C5-C6-C7-O8 38°; C6-C7-O8-H28 86°; C6-C7-C9-C10 -120° | 14.31 |

## CC[C@]12CC[C@]1([C@@H](O)c1cnns1)CC[C@H]2Br

| conformer | shape | ΔE (kJ/mol) |
| --- | --- | --- |
| 1 | C1-C2-C3-C4 -71°; C5-C6-C7-O8 179°; C6-C7-O8-H28 -86°; C6-C7-C9-C10 130° | 0.00 |
| 2 | C1-C2-C3-C4 -70°; C5-C6-C7-O8 168°; C6-C7-O8-H28 -79°; C6-C7-C9-C10 10° | 1.51 |
| 3 | C1-C2-C3-C4 -73°; C5-C6-C7-O8 -86°; C6-C7-O8-H28 179°; C6-C7-C9-C10 -88° | 11.68 |
| 4 | C1-C2-C3-C4 46°; C5-C6-C7-O8 179°; C6-C7-O8-H28 -87°; C6-C7-C9-C10 131° | 14.41 |

## CC[C@]12CC[C@]1([C@@H](O)c1cnns1)CC[C@@H]2Br

| conformer | shape | ΔE (kJ/mol) |
| --- | --- | --- |
| 1 | C1-C2-C3-C4 -55°; C5-C6-C7-O8 172°; C6-C7-O8-H28 169°; C6-C7-C9-C10 130° | 0.00 |
| 2 | C1-C2-C3-C4 -55°; C5-C6-C7-O8 161°; C6-C7-O8-H28 75°; C6-C7-C9-C10 0° | 3.32 |
| 3 | C1-C2-C3-C4 -55°; C5-C6-C7-O8 162°; C6-C7-O8-H28 79°; C6-C7-C9-C10 -180° | 4.82 |
| 4 | C1-C2-C3-C4 -59°; C5-C6-C7-O8 -74°; C6-C7-O8-H28 -172°; C6-C7-C9-C10 99° | 5.55 |
| 5 | C1-C2-C3-C4 46°; C5-C6-C7-O8 172°; C6-C7-O8-H28 167°; C6-C7-C9-C10 126° | 8.14 |

## CC[C@]12CC[C@H]1C[C@H]2NO

| conformer | shape | ΔE (kJ/mol) |
| --- | --- | --- |
| 1 | C1-C2-C3-C4 55°; C7-C8-N9-O10 -176°; C8-N9-O10-H25 -125° | 0.00 |
| 2 | C1-C2-C3-C4 168°; C7-C8-N9-O10 -175°; C8-N9-O10-H25 -125° | 1.41 |
| 3 | C1-C2-C3-C4 -75°; C7-C8-N9-O10 -80°; C8-N9-O10-H25 123° | 1.68 |
| 4 | C1-C2-C3-C4 55°; C7-C8-N9-O10 -80°; C8-N9-O10-H25 125° | 3.87 |
| 5 | C1-C2-C3-C4 167°; C7-C8-N9-O10 -81°; C8-N9-O10-H25 125° | 5.08 |